Conformers (calculated, gas phase, atoms numbered as in the SMILES, hydrogens last, machine-learned potential, ±0.1 kcal/mol)

**O=C(O)Cc1nc2nncnc2nc1C(=O)c1nnon1**

conformer  shape                                                                                             ΔE (kcal/mol)
1          O1-C2-O3-H22 1°; O1-C2-C4-C5 16°; C2-C4-C5-N6 121°; N13-C14-C15-O16 132°; C14-C15-C17-N18 167°    0.00
2          O1-C2-O3-H22 1°; O1-C2-C4-C5 -9°; C2-C4-C5-N6 104°; N13-C14-C15-O16 -156°; C14-C15-C17-N18 -149°  2.59
3          O1-C2-O3-H22 0°; O1-C2-C4-C5 -157°; C2-C4-C5-N6 110°; N13-C14-C15-O16 134°; C14-C15-C17-N18 161°  2.72
4          O1-C2-O3-H22 0°; O1-C2-C4-C5 -147°; C2-C4-C5-N6 106°; N13-C14-C15-O16 134°; C14-C15-C17-N18 -28°  2.94

**O=C(O)Cc1ncc2c(c1/N=C\[C@@H]1CCCCC[C@@H]1S)SCC2**

conformer  shape                                                                                                                             ΔE (kcal/mol)
1          O1-C2-O3-H24 -175°; O1-C2-C4-C5 149°; C2-C4-C5-N6 39°; C9-C10-N11-C12 102°; N11-C12-C13-C14 -79°; hydrogen bond O3-H···N6 1.75 Å  0.00
2          O1-C2-O3-H24 1°; O1-C2-C4-C5 -5°; C2-C4-C5-N6 -90°; C9-C10-N11-C12 71°; N11-C12-C13-C14 -128°                                     0.55
3          O1-C2-O3-H24 0°; O1-C2-C4-C5 -39°; C2-C4-C5-N6 121°; C9-C10-N11-C12 102°; N11-C12-C13-C14 -100°                                   0.97
4          O1-C2-O3-H24 -3°; O1-C2-C4-C5 143°; C2-C4-C5-N6 124°; C9-C10-N11-C12 70°; N11-C12-C13-C14 -130°                                   1.15

**O=C(O)Cc1ncc2c(c1/N=C\[C@@H]1CCCCC[C@H]1S)SCC2**

conformer  shape                                                                                                                             ΔE (kcal/mol)
1          O1-C2-O3-H24 -176°; O1-C2-C4-C5 159°; C2-C4-C5-N6 25°; C9-C10-N11-C12 71°; N11-C12-C13-C14 -125°; hydrogen bond O3-H···N6 1.72 Å  0.00
2          O1-C2-O3-H24 0°; O1-C2-C4-C5 10°; C2-C4-C5-N6 90°; C9-C10-N11-C12 -74°; N11-C12-C13-C14 -115°                                     1.74
3          O1-C2-O3-H24 -176°; O1-C2-C4-C5 150°; C2-C4-C5-N6 39°; C9-C10-N11-C12 79°; N11-C12-C13-C14 -143°; hydrogen bond O3-H···N6 1.75 Å  1.87
4          O1-C2-O3-H24 0°; O1-C2-C4-C5 -5°; C2-C4-C5-N6 -105°; C9-C10-N11-C12 74°; N11-C12-C13-C14 10°                                      3.40
5          O1-C2-O3-H24 0°; O1-C2-C4-C5 -30°; C2-C4-C5-N6 115°; C9-C10-N11-C12 76°; N11-C12-C13-C14 -139°                                    4.22

**O=C(O)Cn1ncnc1NCNC(=O)[C@@H](CO)B(O)O**

conformer  shape                                                                                                                                                                                            ΔE (kcal/mol)
1          O1-C2-O3-H21 -6°; O1-C2-C4-N5 24°; C2-C4-N5-N6 -101°; N8-C9-N10-C11 36°; C9-N10-C11-N12 76°; hydrogen bond O3-H···O17 1.72 Å; hydrogen bond O17-H···O1 2.03 Å; hydrogen bond O20-H···O14 2.08 Å  0.00
2          O1-C2-O3-H21 0°; O1-C2-C4-N5 159°; C2-C4-N5-N6 -96°; N8-C9-N10-C11 12°; C9-N10-C11-N12 60°; hydrogen bond O3-H···O20 2.04 Å; hydrogen bond O19-H···O17 1.93 Å; hydrogen bond O20-H···O14 1.85 Å  1.89
3          O1-C2-O3-H21 1°; O1-C2-C4-N5 12°; C2-C4-N5-N6 110°; N8-C9-N10-C11 44°; C9-N10-C11-N12 47°; hydrogen bond O17-H···N6 2.17 Å; hydrogen bond O20-H···O17 1.91 Å                                     5.82
4          O1-C2-O3-H21 -7°; O1-C2-C4-N5 168°; C2-C4-N5-N6 100°; N8-C9-N10-C11 -27°; C9-N10-C11-N12 -65°; hydrogen bond O3-H···O19 1.81 Å; hydrogen bond N12-H···O17 2.24 Å                                 6.60
5          O1-C2-O3-H21 1°; O1-C2-C4-N5 13°; C2-C4-N5-N6 94°; N8-C9-N10-C11 -69°; C9-N10-C11-N12 63°; hydrogen bond N10-H···O14 2.22 Å; hydrogen bond O19-H···N8 1.84 Å                                     9.67